Geometry, computed (gas phase, Å, at the energy minimum)

**Fc1ccc(CO[SiH2]Cl)cc1, C7H8ClFOSi**

19
Fc1ccc(CO[SiH2]Cl)cc1
C -1.630 -1.496 0.255
H -2.996 1.465 -0.683
C -0.394 -1.037 0.697
O 2.123 1.092 -0.048
H 3.560 0.658 -2.011
Si 2.491 0.040 -1.227
C -2.535 -0.573 -0.235
H 1.204 1.731 1.633
F -3.730 -1.003 -0.666
C -0.075 0.318 0.649
C 1.282 0.802 1.072
C -1.016 1.219 0.150
C -2.255 0.781 -0.297
H -0.773 2.273 0.108
H -1.893 -2.543 0.284
H 1.770 0.057 1.700
Cl 3.199 -1.705 -0.408
H 0.333 -1.744 1.075
H 1.334 -0.335 -2.049

Rotational constants (GHz): 1.634, 0.432, 0.387

**Fc1ccc(CO[SiH3])cc1, C7H9FOSi**

19
Fc1ccc(CO[SiH3])cc1
H -1.849 -0.803 3.662
H 1.733 0.834 1.091
C -0.872 1.440 0.728
C -0.454 0.141 -1.392
H -1.486 0.303 -1.671
H 3.232 -0.476 -0.413
H -2.866 -0.795 1.459
C 0.026 0.664 -0.196
F 2.497 -1.499 -2.660
C 1.358 0.439 0.156
C 1.687 -0.791 -1.856
H -0.679 -1.723 1.764
H 0.019 -1.002 -3.171
H -1.864 1.538 0.279
O -0.978 0.837 2.012
H -0.476 2.441 0.895
C 0.376 -0.590 -2.239
Si -1.603 -0.667 2.219
C 2.199 -0.291 -0.670

Rotational constants (GHz): 2.604, 0.569, 0.567